## Electron affinities of radicals (calculated, gas phase, 298.15 K, ±0.03 eV)

| radical | anion | electron affinity (eV) |
| --- | --- | --- |
| [NH]Cc1cccc(C=CCc2ccccc2)c1 | [NH-]Cc1cccc(C=CCc2ccccc2)c1 | 1.100 |
| [O]CCc1cc(CCc2ccnc(Sc3cccnc3)n2)ncn1 | [O-]CCc1cc(CCc2ccnc(Sc3cccnc3)n2)ncn1 | 2.856 |